Enthalpies of homolysis, computed (gas phase, 298.15 K, ±2 kJ/mol)

Cc1cccc(N=[N+]=[N-])c1

| bond | radicals formed | enthalpy of homolysis (kJ/mol) |
| --- | --- | --- |
| C-H | Cc1cc[c]c(N=[N+]=[N-])c1 + [H] | 477 |
| C-H | Cc1[c]c(N=[N+]=[N-])ccc1 + [H] | 475 |
| C-H | Cc1[c]ccc(N=[N+]=[N-])c1 + [H] | 474 |
| C-H | Cc1c[c]cc(N=[N+]=[N-])c1 + [H] | 472 |
| C-C | [CH3] + [N-]=[N+]=Nc1c[c]ccc1 | 433 |
| C-H | [CH2]c1cccc(N=[N+]=[N-])c1 + [H] | 375 |
| C-N | Cc1c[c]ccc1 + [N]=[N+]=[N-] | 370 |

Cc1cccc(OO)c1

| bond | radicals formed | enthalpy of homolysis (kJ/mol) |
| --- | --- | --- |
| C-H | Cc1[c]c(OO)ccc1 + [H] | 480 |
| C-H | Cc1cc[c]c(OO)c1 + [H] | 479 |
| C-H | Cc1[c]ccc(OO)c1 + [H] | 475 |
| C-H | Cc1c[c]cc(OO)c1 + [H] | 471 |
| C-C | [CH3] + OOc1c[c]ccc1 | 432 |
| C-H | [CH2]c1cccc(OO)c1 + [H] | 375 |
| O-H | Cc1cccc(O[O])c1 + [H] | 359 |
| C-O | Cc1c[c]ccc1 + [O]O | 349 |
| O-O | Cc1cccc([O])c1 + [OH] | 93 |

Cc1cccc(OS(C)(=O)=O)c1

| bond | radicals formed | enthalpy of homolysis (kJ/mol) |
| --- | --- | --- |
| C-H | Cc1cc[c]c(OS(C)(=O)=O)c1 + [H] | 481 |
| C-H | Cc1[c]c(OS(C)(=O)=O)ccc1 + [H] | 480 |
| C-H | Cc1[c]ccc(OS(C)(=O)=O)c1 + [H] | 474 |
| C-H | Cc1c[c]cc(OS(C)(=O)=O)c1 + [H] | 473 |
| C-H | [CH2]S(=O)(=O)Oc1cccc(C)c1 + [H] | 439 |
| C-C | [CH3] + CS(=O)(=O)Oc1c[c]ccc1 | 435 |
| C-O | Cc1c[c]ccc1 + CS([O])(=O)=O | 421 |
| C-H | [CH2]c1cccc(OS(C)(=O)=O)c1 + [H] | 377 |
| C-S | Cc1cccc(O[S](=O)=O)c1 + [CH3] | 329 |
| O-S | Cc1cccc([O])c1 + C[S](=O)=O | 245 |

Cc1cccc(Oc2ccccc2)c1

| bond | radicals formed | enthalpy of homolysis (kJ/mol) |
| --- | --- | --- |
| C-H | Cc1cc[c]c(Oc2ccccc2)c1 + [H] | 477 |
| C-H | Cc1cccc(Oc2[c]cccc2)c1 + [H] | 475 |
| C-H | Cc1[c]c(Oc2ccccc2)ccc1 + [H] | 475 |
| C-H | Cc1cccc(Oc2cc[c]cc2)c1 + [H] | 475 |
| C-H | Cc1[c]ccc(Oc2ccccc2)c1 + [H] | 474 |
| C-H | Cc1cccc(Oc2c[c]ccc2)c1 + [H] | 471 |
| C-H | Cc1c[c]cc(Oc2ccccc2)c1 + [H] | 471 |
| C-C | [CH3] + [c]1cccc(Oc2ccccc2)c1 | 432 |
| C-H | [CH2]c1cccc(Oc2ccccc2)c1 + [H] | 375 |
| C-O | Cc1c[c]ccc1 + [O]c1ccccc1 | 338 |
| C-O | Cc1cccc([O])c1 + [c]1ccccc1 | 336 |

Cc1cccc(P(=O)(O)O)c1

| bond | radicals formed | enthalpy of homolysis (kJ/mol) |
| --- | --- | --- |
| O-P | Cc1cccc([P](=O)O)c1 + [OH] | 502 |
| O-H | Cc1cccc(P([O])(=O)O)c1 + [H] | 478 |
| C-H | Cc1cc[c]c(P(=O)(O)O)c1 + [H] | 475 |
| C-H | Cc1[c]c(P(=O)(O)O)ccc1 + [H] | 473 |
| C-H | Cc1c[c]cc(P(=O)(O)O)c1 + [H] | 472 |
| C-H | Cc1[c]ccc(P(=O)(O)O)c1 + [H] | 471 |
| C-C | [CH3] + O=P(O)(O)c1c[c]ccc1 | 434 |
| C-P | Cc1c[c]ccc1 + O=[P](O)O | 430 |
| C-H | [CH2]c1cccc(P(=O)(O)O)c1 + [H] | 377 |

Cc1cccc(S(C)(=O)=O)c1

| bond | radicals formed | enthalpy of homolysis (kJ/mol) |
| --- | --- | --- |
| C-H | Cc1cc[c]c(S(C)(=O)=O)c1 + [H] | 480 |
| C-H | Cc1[c]c(S(C)(=O)=O)ccc1 + [H] | 478 |
| C-H | Cc1c[c]cc(S(C)(=O)=O)c1 + [H] | 473 |
| C-H | Cc1[c]ccc(S(C)(=O)=O)c1 + [H] | 472 |
| C-H | [CH2]S(=O)(=O)c1cccc(C)c1 + [H] | 436 |
| C-C | [CH3] + CS(=O)(=O)c1c[c]ccc1 | 435 |
| C-H | [CH2]c1cccc(S(C)(=O)=O)c1 + [H] | 377 |
| C-S | Cc1c[c]ccc1 + C[S](=O)=O | 348 |
| C-S | Cc1cccc([S](=O)=O)c1 + [CH3] | 300 |